Conformers, computed (gas phase, atoms numbered as in the SMILES, hydrogens last, ±0.1 kcal/mol)

C(#C[C@@H]1C[C@@H]2CCN[C@H]2C1)c1cc2cnccc2c2nncnc12:

conformer,shape,relative energy (kcal/mol)
1,differs in other angles,0.00
2,differs in other angles,0.32
3,differs in other angles,0.69
4,differs in other angles,0.86

C(#C[C@@H]1C[C@H]2CCN[C@@H]2C1)c1cc2cnccc2c2nncnc12:

conformer,shape,relative energy (kcal/mol)
1,differs in other angles,0.00
2,differs in other angles,0.09
3,differs in other angles,0.73

C(#C[C@@H]1C[C@@H]2CCO[C@H]2C1)c1nn[nH]n1:

conformer,shape,relative energy (kcal/mol)
1,differs in other angles,0.00
2,differs in other angles,0.05

C(#C[C@@H]1C[C@H]2CCO[C@@H]2C1)c1nn[nH]n1:

conformer,shape,relative energy (kcal/mol)
1,differs in other angles,0.00
2,differs in other angles,0.09

C(#C[C@@H]1C[C@H]2CCO[C@H]2C1)c1nn[nH]n1:

conformer,shape,relative energy (kcal/mol)
1,differs in other angles,0.00
2,differs in other angles,1.20
3,differs in other angles,1.99
4,differs in other angles,2.14

C(#C[C@@H]1C[C@@H]2CNCN[C@@]23CNC[C@@H]13)[C@@H]1CCC[C@H]2CSCC[C@@H]21:

conformer,shape,relative energy (kcal/mol)
1,differs in other angles,0.00
2,differs in other angles,3.39
3,differs in other angles,4.41
4,differs in other angles,4.95
5,differs in other angles,6.42